Calculated positions (nm) and forces (kJ/mol/nm, ±9), distorted molecules. Atoms in the order of the SMILES, hydrogens last

**CCc1ccc([C@H]2CO2)[nH]1**

Energy above the relaxed shape: 122.9 kJ/mol

21
positions, forces
C 0.0721 0.2827 0.0536 -1917 -4672 -567
C 0.1311 0.1877 -0.0562 699 4179 -591
C 0.0978 0.0535 -0.0430 2718 -5230 2327
C 0.1863 -0.0562 -0.0065 -447 2556 -1217
C 0.1120 -0.1722 0.0019 -2169 -578 -604
C -0.0232 -0.1381 -0.0239 1582 420 858
C -0.1501 -0.2156 -0.0145 4204 -1393 -1882
C -0.2533 -0.1751 0.0679 -3470 -653 1423
O -0.2558 -0.1522 -0.0777 -1400 370 477
N -0.0235 0.0008 -0.0395 888 -3066 340
H 0.1197 0.2539 0.1439 -46 -87 1060
H -0.0410 0.2680 0.0558 1411 109 326
H 0.0894 0.3778 0.0329 869 4080 -913
H 0.2413 0.2018 -0.0618 -679 -259 162
H 0.0940 0.2230 -0.1520 -56 304 -343
H 0.2929 -0.0439 -0.0069 190 -120 200
H 0.1451 -0.2740 0.0127 158 25 201
H -0.1364 -0.3237 -0.0398 -162 855 369
H -0.2517 -0.0890 0.1312 357 528 -20
H -0.3251 -0.2529 0.1051 576 784 -577
H -0.1013 0.0462 -0.0651 -3303 1851 -1026

Bond to hydrogen, length, relaxed length, force on H away from its neighbour:
C1–H11 0.1061 0.1088 905
C1–H12 0.1141 0.1090 -1407
C1–H13 0.0989 0.1089 4268
C2–H14 0.1112 0.1090 -714
C2–H15 0.1086 0.1092 420
C4–H16 0.1073 0.1077 174
C5–H17 0.1076 0.1077 45
C7–H18 0.1119 0.1084 -930
C8–H19 0.1069 0.1083 419
C8–H20 0.1122 0.1083 -1103
N10–H21 0.0936 0.1004 3922

**NC=C=Cc1ccc(C(F)(F)F)cc1**

Energy above the relaxed shape: 530.3 kJ/mol

22
positions, forces
N -0.1171 -0.4378 -0.0484 -140 178 1607
C -0.0200 -0.3727 0.0495 -3115 -1866 -3004
C -0.0427 -0.2518 0.0842 11 3517 4041
C -0.0513 -0.1383 0.1614 1615 585 -6346
C -0.0184 -0.0048 0.0839 2002 -7109 -5912
C 0.0324 -0.0108 -0.0552 771 367 -1273
C 0.0753 0.1088 -0.1359 -6585 -640 14014
C 0.0406 0.2249 -0.0540 2921 1633 -2088
C 0.0964 0.3547 -0.1242 -4893 -173 130
F 0.2144 0.3886 -0.1081 4931 463 1997
F 0.0218 0.4619 -0.0812 -198 -274 -82
F 0.0867 0.3530 -0.2576 -1183 -714 -798
C -0.0071 0.2302 0.0873 3700 6938 -9613
C -0.0326 0.1161 0.1218 -5139 -3379 12691
H -0.1229 -0.5380 -0.0233 5 822 -264
H -0.2157 -0.3986 -0.0390 1892 -509 25
H 0.0650 -0.4320 0.0649 1080 -424 357
H -0.1014 -0.1151 0.2467 -1254 -337 2561
H 0.0426 -0.1050 -0.1129 -119 302 928
H 0.1122 0.1067 -0.2205 3262 -67 -7784
H -0.0211 0.3232 0.1298 -335 1311 967
H -0.0771 0.1239 0.2372 770 -623 -2157

Bond to hydrogen, length, relaxed length, force on H away from its neighbour:
N1–H15 0.1035 0.1007 -860
N1–H16 0.1065 0.1007 -1936
C2–H17 0.1048 0.1083 1169
C4–H18 0.1016 0.1086 2691
C6–H19 0.1109 0.1081 -750
C7–H20 0.0923 0.1081 8438
C13–H21 0.1032 0.1081 1625
C14–H22 0.1239 0.1082 -2324